## Bonds broken and formed, calculated (isolated molecules, 298.15 K, bond dissociation enthalpies in kJ/mol, ±2 kJ/mol)

C=NOC(=O)Cc1ccncc1 + N → C=NOC(N)=O + Cc1ccncc1
Broken: C-C in C=NOC(=O)Cc1ccncc1 329, N-H in N 449
Formed: C-N in C=NOC(N)=O 433, C-H in Cc1ccncc1 380
ΔH = 778 - 813 = -35 kJ/mol

CC#C[SiH2]COC(C)=O + [H][H] → CC#C[SiH2]C + CC(=O)O
Broken: C-O in CC#C[SiH2]COC(C)=O 345, H-H in [H][H] 435
Formed: C-H in CC#C[SiH2]C 426, O-H in CC(=O)O 457
ΔH = 780 - 883 = -103 kJ/mol

N#CCC1OC1CCO + [H][H] → CC#N + OCCC1CO1
Broken: C-C in N#CCC1OC1CCO 370, H-H in [H][H] 435
Formed: C-H in CC#N 403, C-H in OCCC1CO1 435
ΔH = 805 - 838 = -33 kJ/mol

C[Si](C)(C)C=CC=CCl + F → C[Si](C)(C)C=CF + C=CCl
Broken: C-C in C[Si](C)(C)C=CC=CCl 475, F-H in F 570
Formed: C-F in C[Si](C)(C)C=CF 514, C-H in C=CCl 469
ΔH = 1045 - 983 = 62 kJ/mol

CCC1CC(=O)N(C(C)=O)C1 + C → CC(C)=O + CCC1CNC(=O)C1
Broken: C-N in CCC1CC(=O)N(C(C)=O)C1 418, C-H in C 438
Formed: C-C in CC(C)=O 352, N-H in CCC1CNC(=O)C1 452
ΔH = 856 - 804 = 52 kJ/mol

C[Si](C)(C)C(O)CC(=O)Cc1ccc(Cl)cc1 + O → C[Si](C)(C)C(O)CC(=O)O + Cc1ccc(Cl)cc1
Broken: C-C in C[Si](C)(C)C(O)CC(=O)Cc1ccc(Cl)cc1 301, O-H in O 496
Formed: C-O in C[Si](C)(C)C(O)CC(=O)O 460, C-H in Cc1ccc(Cl)cc1 374
ΔH = 797 - 834 = -37 kJ/mol